Computed enthalpies of isomers (gas phase, 298.15 K, machine-learned potential, ±0.4 kcal/mol):

C6H12N2OS:

| isomer | enthalpy above the lowest of these (kcal/mol) |
| --- | --- |
| CC(=O)NC(=S)NC(C)C | 0.0 |
| CC(C)NC(=S)N[C@@H]1CO1 | 44.6 |

C7H12ClN:

| isomer | enthalpy above the lowest of these (kcal/mol) |
| --- | --- |
| ClC/C=N/CC1CCC1 | 22.3 |
| C=CCCN(C)/C=C/Cl | 28.0 |
| C=CN1CCC(Cl)CC1 | 2.5 |
| Cl[C@@H]1NCC[C@H]2CC[C@H]21 | 6.7 |
| Cl[C@@H]1CCN(C2CC2)C1 | 18.2 |
| N=C(CCCl)C1CCC1 | 13.0 |
| CN(/C=C/C1CC1)CCl | 27.6 |
| CC#CC[C@@H](CN)CCl | 25.9 |
| NCC1=CCC[C@@H]1CCl | 0.0 |
| C=CC1CCN(Cl)CC1 | 25.8 |
| CC#C[C@@H](CN)CCCl | 25.8 |
| C#CC[C@@H](Cl)CN(C)C | 41.0 |